# Heats of reaction (calculated, isolated molecules, 298.15 K, machine-learned potential, ±0.7 kcal/mol)

{"reaction": "CSc1ccc(CN)cc1 + ClCl = CSc1ccc(CN)cc1Cl + Cl", "type": "chlorination of the aromatic ring", "reaction_enthalpy_kcal_per_mol": -28.3, "gibbs_energy_of_reaction_kcal_per_mol": -27.8}